# Enthalpies of isomers, calculated (isolated molecules, 298.15 K)

## C7H5NO2S (±0.5 kcal/mol)

isomer	enthalpy above the lowest of these (kcal/mol)
Sc1cc(-c2ccco2)on1	42.4
C#Cc1csc(C(=O)OC)n1	35.3
C#Cc1nc(C(=O)OC)cs1	34.9
C#Cc1csc(OC(C)=O)n1	34.3
C#Cc1nc(OC(C)=O)cs1	32.8
Oc1cc(-c2cccs2)no1	29.7
COC(=O)c1ccc(C#N)s1	0.2
COC(=O)c1cscc1C#N	0.0

## C6H11NO2 (±0.19 kcal/mol)

isomer	enthalpy above the lowest of these (kcal/mol)
CC/C=N\COC(C)=O	3.5
CC/C=N/COC(C)=O	0.0

## C9H14 (±0.19 kcal/mol)

isomer	enthalpy above the lowest of these (kcal/mol)
C=C/C(=C\CC)C1CC1	0.1
C=C/C(=C/CC)C1CC1	0.0

## C14H12O3S (±0.3 kcal/mol)

isomer	enthalpy above the lowest of these (kcal/mol)
O=C1OC[C@@H](c2cccs2)[C@H]1Oc1ccccc1	0.2
O=C1OC[C@@H](c2cccs2)[C@@H]1Oc1ccccc1	0.0